Conformers, computed (isolated molecules, atoms numbered as in the SMILES, hydrogens last, ±0.1 kcal/mol)

C=CC[C@H]1CC[C@@H]1N

conformer: shape | ΔE (kcal/mol)
- 1: C1-C2-C3-C4 113°; C2-C3-C4-C5 -172°; C6-C7-N8-H20 -58° | 0.00
- 2: C1-C2-C3-C4 -114°; C2-C3-C4-C5 71°; C6-C7-N8-H20 -43° | 0.28
- 3: C1-C2-C3-C4 -114°; C2-C3-C4-C5 70°; C6-C7-N8-H20 -61° | 0.49
- 4: C1-C2-C3-C4 -123°; C2-C3-C4-C5 -175°; C6-C7-N8-H20 -48° | 0.51
- 5: C1-C2-C3-C4 -116°; C2-C3-C4-C5 -170°; C6-C7-N8-H20 -59° | 0.78

COC(=O)CC(C)(C)C(C)C

- 1: C1-O2-C3-O4 -1°; O2-C3-C5-C6 -105°; C3-C5-C6-C7 176°; C5-C6-C9-C10 61° | 0.00
- 2: C1-O2-C3-O4 -2°; O2-C3-C5-C6 -101°; C3-C5-C6-C7 60°; C5-C6-C9-C10 -178° | 0.14
- 3: C1-O2-C3-O4 1°; O2-C3-C5-C6 93°; C3-C5-C6-C7 179°; C5-C6-C9-C10 56° | 0.16
- 4: C1-O2-C3-O4 -1°; O2-C3-C5-C6 160°; C3-C5-C6-C7 -174°; C5-C6-C9-C10 -170° | 0.29
- 5: C1-O2-C3-O4 -1°; O2-C3-C5-C6 -106°; C3-C5-C6-C7 -72°; C5-C6-C9-C10 51° | 0.37

N#CC[C@H](CN)c1ccncc1

- 1: C2-C3-C4-C5 -66°; C3-C4-C5-N6 -61°; C4-C5-N6-H18 -80°; C3-C4-C7-C8 -143° | 0.00
- 2: C2-C3-C4-C5 60°; C3-C4-C5-N6 60°; C4-C5-N6-H18 78°; C3-C4-C7-C8 77° | 0.39
- 3: C2-C3-C4-C5 -61°; C3-C4-C5-N6 176°; C4-C5-N6-H18 -170°; C3-C4-C7-C8 -121° | 0.83
- 4: C2-C3-C4-C5 58°; C3-C4-C5-N6 172°; C4-C5-N6-H18 -176°; C3-C4-C7-C8 -106° | 0.96
- 5: C2-C3-C4-C5 -53°; C3-C4-C5-N6 -48°; C4-C5-N6-H18 -152°; C3-C4-C7-C8 63° | 1.05